Reaction enthalpies from bond strengths (computed, isolated molecules, 298.15 K, bond dissociation enthalpies in kcal/mol, from a machine-learned potential, ±0.5 kcal/mol)

C=CCC(=C)C=CN(C)C + ClCl → C=CCC(=C)C=CN(C)CCl + Cl
Broken: C-H in C=CCC(=C)C=CN(C)C 90.8, Cl-Cl in ClCl 57.8
Formed: C-Cl in C=CCC(=C)C=CN(C)CCl 78.8, H-Cl in Cl 103.0
ΔH = 148.6 - 181.8 = -33.2 kcal/mol